# Reaction thermochemistry, computed (isolated molecules, 298.15 K, ±3 kJ/mol)

| reaction | type | heat of reaction (kJ/mol) |
| --- | --- | --- |
| N=C(CCl)CCN + C (methane) → CC(=N)CCl + CCN (ethylamine) | exchange of groups with methane | 12 |
| N=C(CCl)CCN + ClCl (chlorine) → N=C(CCl)CC(N)Cl + Cl (hydrogen chloride) | chlorination of a saturated carbon | -149 |
| N=C(CCl)CCN + [H][H] (hydrogen) → NCCC(N)CCl | hydrogenation of the C=N bond | -94 |
| N=C(CCl)CCN + C (methane) → CCC(=N)CCl + CN (methylamine) | exchange of groups with methane | 24 |
| N=C(CCl)CCN + O (water) → N=C(CO)CCN + Cl (hydrogen chloride) | exchange of chlorine for hydroxyl | 11 |
| N=C(CCl)CCN + ClCl (chlorine) → N=C(CCN)C(Cl)Cl + Cl (hydrogen chloride) | chlorination of a saturated carbon | -110 |
| Cc1cnc(C2CC2)nc1 + O[N+](=O)[O-] (nitric acid) → Cc1cnc(C2CC2)nc1[N+](=O)[O-] + O (water) | nitration of the aromatic ring with nitric acid | -113 |
| Cc1cnc(C2CC2)nc1 + ClCl (chlorine) → ClCc1cnc(C2CC2)nc1 + Cl (hydrogen chloride) | chlorination of a saturated carbon | -111 |
| Cc1cnc(C2CC2)nc1 + [H][H] (hydrogen) → CCCc1ncc(C)cn1 | opening of the three-membered ring with hydrogen | -143 |
| Cc1cnc(C2CC2)nc1 + [H][H] (hydrogen) → Cc1cnc(C(C)C)nc1 | opening of the three-membered ring with hydrogen | -148 |
| Cc1cnc(C2CC2)nc1 + ClCl (chlorine) → Cc1cnc(C2CC2)nc1Cl + Cl (hydrogen chloride) | chlorination of the aromatic ring | -115 |
| Cc1cnc(C2CC2)nc1 + ClCl (chlorine) → Cc1cnc(C2CC2Cl)nc1 + Cl (hydrogen chloride) | chlorination of a saturated carbon | -118 |
| C1=C(c2ccncc2)C1 + Cl (hydrogen chloride) → ClC1(c2ccncc2)CC1 | addition of hydrogen chloride to the C=C bond | -142 |
| C1=C(c2ccncc2)C1 + O (water) → OC1(c2ccncc2)CC1 | addition of water to the C=C bond | -134 |
| C1=C(c2ccncc2)C1 + O[N+](=O)[O-] (nitric acid) → O=[N+]([O-])c1cc(C2=CC2)ccn1 + O (water) | nitration of the aromatic ring with nitric acid | -119 |
| C1=C(c2ccncc2)C1 + O (water) → OC1CC1c1ccncc1 | addition of water to the C=C bond | -125 |
| C1=C(c2ccncc2)C1 + O[N+](=O)[O-] (nitric acid) → O=[N+]([O-])c1cnccc1C1=CC1 + O (water) | nitration of the aromatic ring with nitric acid | -106 |
| C1=C(c2ccncc2)C1 + Cl (hydrogen chloride) → ClC1CC1c1ccncc1 | addition of hydrogen chloride to the C=C bond | -140 |
| C1=C(c2ccncc2)C1 + Br (hydrogen bromide) → BrC1CC1c1ccncc1 | addition of hydrogen bromide to the C=C bond | -147 |
| C1=C(c2ccncc2)C1 + BrBr (bromine) → BrC1CC1(Br)c1ccncc1 | addition of bromine to the C=C bond | -186 |